Distorted molecules: computed positions (Å) and forces (kcal/mol/Å, ±0.2); atoms in the order of the SMILES, hydrogens last

O=P(O)(O)OCc1ccccc1

Energy above the relaxed shape: 13.9 kcal/mol

atom x y z Fx Fy Fz
O1 -2.742 -0.708 0.548 13.2 -6.6 -8.2
P2 -1.762 -1.669 0.022 -27.5 22.0 -29.0
O3 -2.234 -3.143 -0.149 -14.9 -18.5 -7.1
O4 -1.250 -1.326 -1.486 -13.3 -45.2 33.0
O5 -0.519 -1.906 0.895 35.7 5.3 23.2
C6 0.071 -0.746 1.645 -89.3 -9.1 2.5
C7 0.565 0.243 0.698 13.4 36.3 -14.2
C8 1.827 0.056 0.114 9.6 11.8 -29.6
C9 2.325 0.961 -0.829 -52.1 41.3 22.2
C10 1.526 2.174 -1.115 88.8 -74.0 -10.2
C11 0.347 2.341 -0.536 -47.4 -18.3 34.2
C12 -0.165 1.395 0.372 37.8 -20.8 -6.9
H13 -3.110 -3.260 -0.557 15.6 6.8 6.9
H14 -1.167 -0.402 -1.544 5.4 45.3 -8.1
H15 -0.816 -0.376 2.275 35.2 -6.2 -18.8
H16 0.804 -1.178 2.255 23.5 -13.8 16.8
H17 2.403 -0.836 0.296 0.1 -3.7 7.2
H18 3.301 0.850 -1.240 9.2 -3.0 -8.4
H19 1.950 2.846 -1.813 2.8 16.8 -12.0
H20 -0.260 3.163 -0.765 -15.1 26.6 -5.9
H21 -1.101 1.519 0.820 -30.6 7.0 12.4

C=C(/C=C/C(N)=O)c1ccc(N)cc1

Energy above the relaxed shape: 240.7 kcal/mol

atom x y z Fx Fy Fz
C1 -2.080 -1.994 -1.065 -76.3 -1.6 25.5
C2 -1.026 -1.242 -0.759 59.0 -322.8 -281.5
C3 0.414 -1.603 -1.380 -273.7 -187.1 -106.0
C4 1.445 -0.973 -1.449 104.7 148.0 101.2
C5 2.543 -1.428 -2.159 151.0 79.1 7.1
N6 3.855 -0.549 -1.839 -27.4 -143.8 -153.1
O7 2.649 -2.300 -2.945 -4.2 -26.0 -23.4
C8 -0.941 -0.316 -0.007 26.4 367.3 393.2
C9 -1.215 1.105 -0.213 -15.4 3.4 -71.5
C10 -1.194 2.236 0.568 46.4 -44.3 92.3
C11 -0.747 1.869 1.966 -70.9 144.0 16.5
N12 -0.840 2.806 3.040 -24.2 136.2 -270.3
C13 -0.743 0.697 2.466 101.3 -275.7 6.6
C14 -0.578 -0.508 1.415 -36.0 91.4 -14.0
H15 -2.220 -2.893 -1.700 18.9 20.5 9.1
H16 -3.066 -1.677 -0.490 45.7 -15.3 -31.7
H17 0.239 -2.516 -2.375 15.3 54.1 76.7
H18 1.432 -0.165 -0.622 24.0 -15.3 -37.3
H19 4.538 -0.772 -2.819 -53.8 36.9 104.2
H20 3.841 0.157 -1.188 7.4 49.2 23.8
H21 -1.470 1.273 -1.255 -5.3 4.6 -3.8
H22 -1.362 3.323 0.437 -1.0 -27.2 -18.5
H23 -1.295 3.732 2.664 32.9 -54.6 34.9
H24 -0.847 2.759 3.924 1.2 -37.2 180.7
H25 -0.221 0.304 3.588 -48.2 40.6 -75.8
H26 -0.228 -1.457 1.708 1.9 -24.4 15.1

O=C(O)CC(=S)OCc1ccc(Cl)cc1

Energy above the relaxed shape: 136.1 kcal/mol

atom x y z Fx Fy Fz
O1 -1.341 -1.732 -2.103 -605.4 107.5 407.7
C2 -0.509 -1.874 -2.638 592.6 -124.1 -437.4
O3 -0.192 -3.120 -3.318 -38.5 -20.5 32.4
C4 0.580 -0.872 -3.081 18.5 -45.1 74.5
C5 0.305 0.400 -2.412 -9.5 53.9 -77.5
S6 -0.135 1.784 -3.253 7.5 -22.1 9.3
O7 0.403 0.307 -1.163 16.0 16.2 90.3
C8 0.084 1.504 -0.350 -202.0 -192.3 58.1
C9 -0.051 1.020 1.189 58.7 80.7 -187.7
C10 0.738 1.632 2.028 73.0 88.0 69.7
C11 0.662 1.227 3.385 155.7 192.7 -29.9
C12 0.013 0.238 3.745 -162.6 -170.1 -27.8
Cl13 -0.102 -0.303 5.284 1.7 -19.4 69.9
C14 -0.869 -0.447 2.789 46.3 20.8 -24.1
C15 -0.755 -0.041 1.418 -107.9 -123.3 99.8
H16 -0.924 -3.775 -3.009 42.8 37.6 -19.8
H17 1.503 -1.365 -2.684 -9.9 16.1 -4.1
H18 0.713 -0.773 -4.084 -3.1 1.8 -63.6
H19 0.621 2.233 -0.524 135.2 157.0 -37.2
H20 -0.977 1.756 -0.730 35.6 -2.0 16.2
H21 1.447 2.550 1.727 -42.5 -53.3 16.2
H22 1.269 1.783 4.166 -15.6 -15.2 -26.5
H23 -1.454 -1.297 3.112 -0.2 2.7 -1.7
H24 -1.428 -0.589 0.751 13.9 12.4 -6.9

CS/C=C\OC[C@H]1CO1

Energy above the relaxed shape: 10.5 kcal/mol

atom x y z Fx Fy Fz
C1 -3.932 0.527 -0.169 11.7 26.8 23.3
S2 -2.221 0.469 -0.797 -22.6 15.8 -21.3
C3 -1.444 -0.305 0.504 -77.6 20.1 36.8
C4 -0.258 -0.762 0.483 107.1 -35.2 -23.1
O5 0.443 -0.661 -0.719 38.2 -17.9 14.8
C6 1.855 -1.140 -0.662 -48.2 1.8 18.6
C7 2.777 -0.100 -0.123 -28.5 26.4 -6.0
C8 2.354 1.319 0.000 37.4 21.4 -23.9
O9 2.440 0.484 1.116 -6.4 -9.6 25.4
H10 -4.327 -0.452 -0.060 -6.9 -20.5 0.8
H11 -4.004 1.053 0.824 5.7 -10.4 -22.5
H12 -4.541 1.079 -0.877 2.7 1.0 -3.7
H13 -1.955 -0.350 1.448 -7.5 -0.2 3.4
H14 0.283 -1.221 1.320 -9.3 7.1 -8.6
H15 1.884 -2.051 -0.023 0.5 10.7 -12.0
H16 2.104 -1.372 -1.684 2.4 -4.1 -6.1
H17 3.799 -0.300 -0.256 29.6 -6.5 -2.3
H18 3.163 2.118 -0.054 -26.9 -24.8 1.4
H19 1.373 1.608 -0.355 -1.6 -1.8 5.0

O=[N+]([O-])/C=C/[C@H](O)C1CC1

Energy above the relaxed shape: 6.7 kcal/mol

atom x y z Fx Fy Fz
O1 -2.183 3.884 0.532 -8.3 18.6 5.6
N2 -1.111 3.314 0.434 -21.6 -17.3 -7.9
O3 -0.028 3.760 0.729 15.8 8.0 4.4
C4 -1.241 1.965 -0.088 -44.1 29.1 6.3
C5 -0.216 1.214 -0.162 71.5 -66.2 -15.8
C6 -0.182 -0.214 -0.654 -20.9 1.4 -10.0
O7 -1.508 -0.550 -1.065 3.7 51.3 2.7
C8 0.286 -1.143 0.400 23.7 -25.7 14.7
C9 0.903 -2.490 -0.026 -13.5 17.3 22.7
C10 1.772 -1.428 0.547 4.3 19.5 -26.4
H11 -2.230 1.648 -0.322 -11.1 5.4 -3.3
H12 0.747 1.555 0.143 11.3 11.3 4.7
H13 0.514 -0.318 -1.508 -4.5 8.1 4.2
H14 -1.605 -1.464 -1.174 2.5 -43.8 -3.3
H15 -0.290 -1.142 1.321 0.5 -0.5 -4.1
H16 0.701 -3.328 0.602 -4.5 -8.8 6.7
H17 0.952 -2.727 -1.054 3.1 0.1 -20.9
H18 2.189 -1.549 1.524 0.9 -1.8 7.7
H19 2.434 -0.912 -0.169 -8.7 -6.0 12.0

C=C(C)c1cccc(C(F)F)c1

Energy above the relaxed shape: 15.7 kcal/mol

atom x y z Fx Fy Fz
C1 -0.041 2.001 -2.332 -0.1 0.5 0.0
C2 -0.046 0.760 -1.829 0.4 0.8 -0.4
C3 -0.303 -0.431 -2.709 0.5 0.3 0.2
C4 0.180 0.511 -0.387 2.8 0.0 10.2
C5 0.968 1.372 0.384 24.7 16.3 49.6
C6 1.240 1.220 1.806 -148.9 -161.7 -138.3
C7 0.587 0.035 2.354 32.7 45.9 4.1
C8 -0.181 -0.840 1.594 5.9 9.8 -1.8
C9 -0.842 -2.016 2.251 1.0 -0.3 2.6
F10 -0.074 -2.489 3.269 -0.8 0.0 -0.8
F11 -1.008 -3.033 1.365 0.3 0.6 -0.2
C12 -0.380 -0.605 0.238 -0.8 -0.7 -1.0
H13 -0.193 2.170 -3.388 0.0 -0.2 -0.1
H14 0.093 2.870 -1.704 0.1 -0.1 -0.1
H15 -1.267 -0.888 -2.484 -0.3 -0.2 0.1
H16 -0.311 -0.137 -3.756 0.0 0.1 0.4
H17 0.460 -1.197 -2.563 -0.1 0.1 -0.2
H18 1.450 2.216 -0.088 -1.1 0.6 -5.7
H19 1.788 1.811 2.312 86.3 93.1 79.8
H20 0.751 -0.159 3.403 -2.8 -4.7 1.8
H21 -1.823 -1.786 2.667 0.1 0.1 -0.2
H22 -0.976 -1.303 -0.331 0.0 -0.1 -0.1